Geometry and vibrations of O=C(Nc1cncnc1B(O)O)c1cccc2ccnnc12, C13H10BN5O3, computed (isolated molecules, Å, at the energy minimum):

32
O=C(Nc1cncnc1B(O)O)c1cccc2ccnnc12
N 4.0279 -1.1774 1.6180
O -0.1853 1.4422 2.2399
C -2.9771 0.0312 -2.9509
H 4.9373 -1.4610 -0.2139
H 4.9025 -1.3053 3.4716
C 1.7533 -0.5314 1.6140
H 0.3590 -0.7436 0.0636
C 1.8199 -0.4601 3.0089
C -1.6841 0.3353 -0.9549
C -1.9606 -0.7831 -3.3811
N -0.7221 -0.4761 -1.4762
O 2.2803 -0.7882 -1.6712
C -2.8626 0.6262 -1.6883
H 0.9523 -0.1744 3.5837
C -3.6591 2.0290 0.0932
H -4.7429 1.6888 -1.7192
N 0.5515 -0.2683 0.9349
H -2.3279 2.1832 1.8010
C -3.8514 1.4823 -1.1431
C 2.9060 -0.8966 0.9164
H 1.3663 -0.5750 -1.4723
C -1.5025 0.9144 0.3440
C -0.3150 0.7290 1.2623
O 4.4184 -1.3408 -1.0201
H -3.8460 0.2128 -3.5686
C 3.9889 -1.0801 2.9384
B 3.1583 -1.0053 -0.6671
N -0.8519 -1.0271 -2.6496
H -4.4018 2.6855 0.5224
C -2.4845 1.7434 0.8268
H -1.9815 -1.2781 -4.3401
N 2.9344 -0.7312 3.6776

Vibrational wavenumbers, cm⁻¹: 20, 40, 54, 74, 83, 104, 127, 166, 175, 201, 220, 249, 277, 316, 359, 372, 392, 427, 457, 472, 487, 504, 526, 532, 547, 563, 590, 647, 656, 664, 686, 716, 723, 751, 760, 789, 798, 820, 836, 844, 876, 884, 918, 946, 966, 997, 999, 1015, 1036, 1045, 1068, 1086, 1088, 1137, 1144, 1148, 1184, 1196, 1204, 1227, 1245, 1285, 1300, 1325, 1335, 1357, 1421, 1439, 1446, 1462, 1466, 1486, 1528, 1560, 1598, 1605, 1626, 1628, 1654, 1739, 3189, 3193, 3195, 3206, 3216, 3220, 3221, 3494, 3738, 3819
Zero-point energy: 6.335 eV
Entropy at 298.15 K (vibrations below 60 cm^-1 counted as 60): 558.5 J/(mol K)
Rotational constants (GHz): 0.525, 0.192, 0.145